Reaction enthalpies from bond strengths (computed, gas phase, 298.15 K, bond dissociation enthalpies in kJ/mol, ±2 kJ/mol):

CC#CC(CC1CO1)(OC)OC + ammonia, N -> aminomethyloxirane, NCC1CO1 + CC#CC(OC)OC; broken C-C in CC#CC(CC1CO1)(OC)OC 324, N-H in ammonia, N 449; formed C-N in aminomethyloxirane, NCC1CO1 351, C-H in CC#CC(OC)OC 369; ΔH 773 - 720 = 53 kJ/mol